Geometry, computed (isolated molecules, Å, at the energy minimum)

13
C4H4BrF3O
H 1.07 0.67 -2.17
F -1.16 -2.27 0.98
C 0.50 0.76 -1.25
H -0.07 -1.28 -1.00
H -0.64 2.06 -0.02
O -0.37 -0.20 0.74
F -1.26 -0.84 2.59
C 0.41 -0.48 -0.43
F 0.63 -1.72 2.03
C -0.53 -1.24 1.57
Br 0.08 3.44 -1.99
H 1.40 -0.81 -0.13
C -0.06 1.91 -0.92

Structure: FC(F)(F)OC/C=C/Br

13
C4H4BrF3O
F 0.12 1.52 2.37
C 0.33 -0.00 0.05
H 0.42 -0.72 -3.37
H 1.18 0.59 0.38
C 0.55 -0.84 -2.30
O -0.87 0.55 0.63
C 0.16 0.08 -1.42
F -0.60 -0.49 2.59
C -0.83 0.67 1.96
F -2.00 1.13 2.37
H 0.46 -1.03 0.38
Br 1.38 -2.46 -1.83
H -0.30 0.98 -1.81

Structure: FC(F)(F)OC/C=C\Br

14
C4H3F3O3S
O -1.65 0.24 -0.94
H 1.46 1.84 2.50
F -0.65 -0.33 -3.50
C -0.54 -0.15 -0.72
S -0.68 1.20 1.62
F 0.52 -2.11 -3.33
H 0.14 1.97 3.69
O 0.20 -0.95 -1.54
H 0.84 0.37 3.29
C 0.58 1.35 2.90
C 0.26 0.19 0.54
C -0.37 -1.35 -2.72
O 1.38 -0.21 0.73
F -1.47 -2.06 -2.52

Structure: CSC(=O)C(=O)OC(F)(F)F

26
C12H12O2
H 0.43 -2.60 1.39
C 1.53 0.86 0.11
H 3.92 -2.42 0.34
O -0.19 3.95 -0.58
C 3.13 -2.45 1.08
H 2.69 -3.44 1.07
C 0.75 -1.63 1.04
C 2.47 -0.13 0.35
H -2.34 1.41 -2.56
H -2.59 1.02 1.21
O -3.63 -0.53 -0.42
C -0.21 -0.64 0.81
C -2.84 0.31 -0.78
C 2.10 -1.39 0.81
C -2.33 1.36 0.21
H 3.51 0.09 0.16
C -0.86 1.65 0.09
H 1.85 1.82 -0.26
H -1.27 0.07 -2.20
H -1.25 -0.87 0.99
H -2.91 2.27 0.02
C -0.50 2.87 -0.26
C 0.16 0.62 0.34
C -2.31 0.38 -2.19
H 3.59 -2.30 2.06
H -2.90 -0.27 -2.83

Structure: CC(=O)CC(=C=O)c1ccc(C)cc1

14
C3H3F3N2O3
H -0.32 -0.70 1.28
N -1.03 -2.55 0.51
O -1.11 -3.30 -0.44
C 0.16 2.10 0.25
F 0.40 2.98 -0.72
O 1.01 1.06 0.23
F -1.12 1.72 0.11
F 0.28 2.71 1.41
O -1.50 -2.73 1.63
C -0.31 -1.26 0.36
H 0.46 0.77 -1.75
C 0.92 0.23 -0.93
N 0.21 -1.00 -0.74
H 1.94 -0.03 -1.19

Structure: O=[N+]([O-])/C=N/COC(F)(F)F

19
C5H9NO3S
O 0.66 -2.45 -0.75
S -0.50 0.23 -1.22
H 0.90 -0.95 -2.72
C 0.41 0.50 1.36
O -1.02 -1.04 2.49
C 0.88 -1.71 0.17
H 1.19 -2.08 1.16
C 0.55 0.08 -2.65
N -1.98 0.82 1.62
C -0.93 0.02 1.89
H -0.06 0.33 -3.52
H 1.72 0.18 -0.32
H 0.41 1.58 1.19
H 1.38 0.78 -2.55
H -2.89 0.46 1.82
C 0.76 -0.20 0.05
O -0.76 1.68 -1.02
H -1.89 1.52 0.89
H 1.16 0.25 2.10

Structure: C[S@](=O)[C@H](C=O)CC(N)=O